**Geometry and vibrations (calculated, gas phase, Å, at the energy minimum)**

**CSC/C=C\CC1CC1, C8H14S**

23
C8H14S
C -2.6047 -0.9541 -0.1756
S -2.2798 -2.3924 -1.2061
C -0.5494 -2.0535 -1.6433
C 0.3405 -2.0695 -0.4455
C 0.9869 -1.0254 0.0835
C 0.9929 0.3910 -0.4076
C 0.4639 1.3509 0.6316
C 0.9534 2.7691 0.6448
C 1.3753 1.8148 1.7309
H -2.5152 -0.0347 -0.7521
H -1.9234 -0.9283 0.6723
H -3.6254 -1.0485 0.1870
H -0.5017 -1.1150 -2.1913
H -0.2833 -2.8559 -2.3315
H 0.4210 -3.0296 0.0513
H 1.5711 -1.2013 0.9812
H 2.0217 0.6814 -0.6432
H 0.4218 0.4938 -1.3304
H -0.5715 1.1998 0.9078
H 0.2555 3.5515 0.8999
H 1.6935 3.0423 -0.0931
H 0.9616 1.9551 2.7174
H 2.3953 1.4584 1.7121

Vibrational wavenumbers, cm⁻¹: 38, 50, 71, 100, 152, 181, 214, 253, 297, 371, 387, 517, 543, 685, 740, 778, 791, 812, 837, 880, 908, 924, 980, 988, 999, 1004, 1014, 1049, 1075, 1089, 1137, 1153, 1202, 1208, 1228, 1254, 1267, 1292, 1319, 1354, 1415, 1436, 1469, 1472, 1475, 1489, 1493, 1518, 1706, 3019, 3038, 3062, 3085, 3118, 3125, 3138, 3141, 3145, 3146, 3160, 3164, 3227, 3240
Zero-point energy: 126.4 kcal/mol
Entropy at 298.15 K (vibrations below 60 cm^-1 counted as 60): 434.6 J/(mol K)
Rotational constants (GHz): 2.743, 0.613, 0.549

**CSC/C=C/CC=O, C6H10OS**

18
C6H10OS
C -0.5955 2.4108 -0.3584
S -0.7449 1.8028 -2.0461
C -1.2492 0.0940 -1.6966
C -0.1530 -0.6717 -1.0397
C -0.1702 -1.0317 0.2432
C 0.9655 -1.7125 0.9317
C 1.5662 -0.8891 2.0434
O 1.2048 0.2231 2.3394
H 0.0810 1.7894 0.2248
H -1.5705 2.4495 0.1238
H -0.1909 3.4179 -0.4233
H -1.5045 -0.3267 -2.6686
H -2.1484 0.1046 -1.0799
H 0.7242 -0.8739 -1.6456
H -1.0364 -0.7928 0.8506
H 1.7700 -1.9507 0.2299
H 0.6625 -2.6673 1.3747
H 2.3894 -1.3758 2.5966

Vibrational wavenumbers, cm⁻¹: 36, 73, 102, 117, 158, 186, 223, 274, 317, 365, 478, 669, 705, 730, 758, 858, 863, 906, 977, 982, 1003, 1014, 1092, 1114, 1188, 1240, 1254, 1318, 1334, 1360, 1371, 1416, 1452, 1468, 1476, 1496, 1724, 1780, 2928, 3018, 3041, 3050, 3062, 3109, 3131, 3147, 3148, 3156
Zero-point energy: 92.4 kcal/mol
Entropy at 298.15 K (vibrations below 60 cm^-1 counted as 60): 414.5 J/(mol K)
Rotational constants (GHz): 3.006, 0.862, 0.709

**CSC/C=C\CCc1ccccc1, C12H16S**

29
C12H16S
C -1.8992 0.6949 3.1067
S -2.9175 0.8538 1.6322
C -1.6221 0.6903 0.3706
C -0.6846 1.8512 0.3771
C 0.6018 1.8256 0.7417
C 1.3856 0.6268 1.1848
C 2.1961 -0.0096 0.0378
C 1.3029 -0.6790 -0.9681
C 0.8577 -0.0068 -2.1050
C -0.0391 -0.6091 -2.9823
C -0.5034 -1.8957 -2.7336
C -0.0573 -2.5811 -1.6079
C 0.8385 -1.9747 -0.7354
H -2.5453 0.8789 3.9617
H -1.0978 1.4315 3.0995
H -1.4832 -0.3080 3.1846
H -2.1595 0.6431 -0.5769
H -1.1114 -0.2618 0.4996
H -1.1184 2.7978 0.0762
H 1.1591 2.7546 0.6781
H 0.7297 -0.1328 1.6122
H 2.0776 0.9282 1.9733
H 2.7998 0.7593 -0.4476
H 2.8832 -0.7440 0.4613
H 1.2091 0.9978 -2.2994
H -0.3758 -0.0728 -3.8586
H -1.2024 -2.3623 -3.4132
H -0.4057 -3.5854 -1.4104
H 1.1814 -2.5108 0.1412

Vibrational wavenumbers, cm⁻¹: 32, 44, 50, 68, 100, 127, 152, 189, 239, 266, 317, 351, 368, 412, 487, 513, 543, 576, 629, 696, 712, 746, 765, 779, 798, 854, 860, 869, 921, 960, 976, 983, 987, 1003, 1005, 1006, 1019, 1035, 1050, 1072, 1107, 1162, 1174, 1199, 1212, 1233, 1246, 1256, 1288, 1327, 1345, 1354, 1365, 1368, 1432, 1467, 1475, 1488, 1493, 1494, 1503, 1533, 1632, 1654, 1702, 3037, 3038, 3042, 3064, 3083, 3092, 3119, 3123, 3138, 3144, 3164, 3165, 3176, 3186, 3194, 3206
Zero-point energy: 155.9 kcal/mol
Entropy at 298.15 K (vibrations below 60 cm^-1 counted as 60): 489.1 J/(mol K)
Rotational constants (GHz): 1.005, 0.457, 0.390

**CSC/C=C/CCl, C5H9ClS**

16
C5H9ClS
C -0.0611 -1.7334 -1.6239
S 1.3080 -2.0986 -0.5144
C 0.7260 -1.2318 0.9692
C 0.6581 0.2398 0.7503
C -0.4805 0.9334 0.7140
C -0.5298 2.3917 0.4368
Cl -1.4082 2.7045 -1.1026
H 0.1863 -2.1846 -2.5816
H -0.1853 -0.6608 -1.7541
H -0.9854 -2.1720 -1.2528
H -0.2431 -1.6331 1.2664
H 1.4532 -1.4850 1.7403
H 1.5999 0.7425 0.5569
H -1.4295 0.4343 0.8757
H 0.4646 2.8112 0.3205
H -1.0731 2.9420 1.1993

Vibrational wavenumbers, cm⁻¹: 38, 66, 123, 127, 179, 218, 280, 352, 372, 502, 688, 728, 764, 843, 864, 915, 979, 985, 1005, 1087, 1107, 1162, 1229, 1253, 1283, 1329, 1351, 1360, 1466, 1475, 1492, 1493, 1716, 3043, 3052, 3092, 3109, 3132, 3148, 3150, 3153, 3165
Zero-point energy: 81.3 kcal/mol
Entropy at 298.15 K (vibrations below 60 cm^-1 counted as 60): 401.1 J/(mol K)
Rotational constants (GHz): 3.437, 0.728, 0.630

**CSC/C=C/CN=[N+]=[N-], C5H9N3S**

18
C5H9N3S
C 2.0985 1.7042 -1.1526
S 2.6773 1.0608 0.4245
C 1.6511 -0.4315 0.5254
C 0.2049 -0.1074 0.6814
C -0.7220 -0.3669 -0.2427
C -2.1686 -0.0397 -0.0653
N -3.0053 -1.2625 0.0393
N -2.6901 -1.9795 0.9929
N -2.4783 -2.7075 1.8368
H 2.6272 2.6385 -1.3247
H 1.0288 1.8985 -1.1252
H 2.3292 1.0110 -1.9596
H 1.8250 -1.0495 -0.3557
H 2.0268 -0.9664 1.3975
H -0.0765 0.4086 1.5936
H -0.4470 -0.8842 -1.1562
H -2.3139 0.5858 0.8181
H -2.5671 0.4875 -0.9276

Vibrational wavenumbers, cm⁻¹: 29, 44, 76, 98, 118, 172, 216, 257, 307, 312, 474, 483, 576, 679, 711, 755, 810, 879, 921, 970, 980, 992, 1004, 1094, 1105, 1193, 1244, 1256, 1277, 1326, 1348, 1357, 1374, 1465, 1474, 1492, 1501, 1713, 2171, 3041, 3044, 3051, 3108, 3126, 3128, 3147, 3148, 3153
Zero-point energy: 88.9 kcal/mol
Entropy at 298.15 K (vibrations below 60 cm^-1 counted as 60): 433.0 J/(mol K)
Rotational constants (GHz): 3.520, 0.531, 0.478